# Computed geometry (gas phase, Å, at the energy minimum)

## CC(=O)N[C@H]1CCCC1=O, C7H11NO2

21
C7H11NO2
O -0.6702 -0.5089 -2.3804
H 2.3849 -2.8312 0.0081
H 2.8782 -2.4744 1.6758
H 0.8676 -1.4179 -0.8918
C -0.1248 1.3920 0.4875
H 0.8250 1.7399 0.0745
H -1.1163 3.2648 -0.0896
H -1.2736 -0.4041 0.5247
H -0.8821 2.2024 -2.2524
H 1.5677 -3.6074 1.3793
H -0.0665 1.4269 1.5709
O 0.5903 -1.2053 2.2297
C 1.0323 -1.5687 1.1536
N 0.6586 -0.9735 -0.0118
C -1.4603 1.6355 -1.5213
H -2.1954 2.0035 0.4849
C -0.8585 0.2448 -1.4566
C 2.0329 -2.6892 1.0270
C -0.4080 -0.0163 -0.0291
C -1.2955 2.1929 -0.1012
H -2.4864 1.5944 -1.8818

Rotational constants (GHz): 2.594, 0.855, 0.678

## CC(C)(C)[C@]1(CNC(N)=O)C[C@H]1O, C9H18N2O2

31
C9H18N2O2
C 0.6835 -2.3143 0.1804
O 0.5293 1.2347 2.6434
H 1.6980 -2.5491 0.4724
H -0.6918 0.3862 -3.0293
C 1.5625 0.0416 0.2799
H 1.2727 2.0590 -0.2834
H -2.3292 -1.1598 -2.1599
H 2.1080 -0.3548 1.1335
H -1.0954 1.5828 -0.1375
N 1.3292 1.4597 0.5194
C 0.0343 0.1609 -2.2473
O 0.4590 -1.4897 2.4809
C -0.1316 -1.6395 1.2348
C -0.6834 -0.3888 -1.0114
H 0.7408 -0.5703 -2.6429
C 0.3440 -0.8386 0.0445
H 2.2241 -0.0135 -0.5840
H 0.2145 -3.0328 -0.4716
H 0.4266 -0.5454 2.7072
H -2.3710 0.9562 -1.1752
C 0.7853 1.9302 1.6702
H -2.1402 0.2931 0.4453
H -2.0667 -2.0538 -0.6689
H 0.5805 1.0821 -2.0418
H -0.9834 -2.2884 -2.0460
N 0.4969 3.2810 1.6605
C -1.5609 -1.5497 -1.4917
H 0.2864 3.6354 2.5773
H -1.1911 -1.8699 1.2629
H 1.0900 3.8779 1.1111
C -1.6208 0.6776 -0.4329

Rotational constants (GHz): 1.076, 0.672, 0.523

## CCC(=O)CF, C4H7FO

13
C4H7FO
H -2.6733 0.4623 -0.5053
H -1.6218 -0.3194 -1.6902
F 1.7545 1.2671 1.1904
O 0.6412 -1.5175 -0.6263
H -2.0404 -1.1612 -0.2109
C 1.9141 0.0406 0.5745
C -0.5960 0.4189 0.0586
H 2.2422 -0.6847 1.3175
C 0.6257 -0.4496 -0.0582
H -0.7730 0.5936 1.1227
C -1.8068 -0.1839 -0.6271
H -0.3418 1.4010 -0.3471
H 2.6752 0.1329 -0.1986

Rotational constants (GHz): 6.012, 2.428, 1.786

## CO[C@](O)(CCF)c1ccc(N)cc1, C10H14FNO2

28
C10H14FNO2
C 1.2012 -2.2317 -0.5454
H -1.5882 2.5377 0.3139
H -0.2446 2.3974 2.9723
H -0.4236 -0.0118 2.3815
C 1.5777 2.1677 -0.2529
H 1.5823 -4.1644 -2.2189
C -1.1974 1.9120 2.7823
H 0.2954 -3.8650 -3.2255
O -1.2099 1.8681 -0.2652
N 0.6345 -3.8321 -2.2787
C -0.8937 -0.5981 -1.3399
H 2.0202 -2.8658 -0.2306
F -2.0335 2.8735 2.1906
C 0.9406 -1.0491 0.1292
C -1.0400 0.7252 1.8648
C 0.4117 -2.6137 -1.6332
H 0.9906 2.8349 -0.8817
H -1.6688 1.6230 3.7194
H 1.9290 1.3273 -0.8535
H -1.2630 -2.0674 -2.8579
C -0.1065 -0.2144 -0.2596
H -1.7046 0.0410 -1.6551
C -0.3809 1.0546 0.5226
O 0.8194 1.7225 0.8619
H 1.5706 -0.7581 0.9599
H 2.4296 2.7026 0.1558
H -2.0084 0.2675 1.6635
C -0.6398 -1.7835 -2.0195

Rotational constants (GHz): 1.518, 0.361, 0.348

## C#Cc1ccc([C@H](N)C(=O)OC)c(B(O)O)c1, C11H12BNO4

29
C11H12BNO4
C 0.7024 0.1139 -3.5802
C -3.4617 -0.8025 2.3360
C -4.5528 -0.8500 2.8500
C 1.7303 -0.6503 -0.1105
C 0.3592 -0.6156 0.5244
N 2.6957 0.1603 0.6395
O 1.2834 2.3989 -0.0463
H 1.9301 1.7495 0.3029
C -1.6797 0.4572 1.2089
H 2.0359 -1.7027 -0.1572
O -1.0098 2.8283 -0.2563
H 3.5929 0.1257 0.1695
O 0.6478 -0.2724 -2.1991
B 0.0056 1.9764 0.0782
H 2.8020 -0.2062 1.5756
O 2.8449 0.1694 -2.0648
H -0.6586 3.6812 -0.5212
C 1.8097 -0.1841 -1.5589
C -0.1320 -1.8168 1.0311
H -5.5126 -0.8884 3.3013
C -0.4205 0.5543 0.6145
C -1.3795 -1.8919 1.6337
C -2.1687 -0.7464 1.7265
H -0.3158 0.0363 -3.9412
H -1.7465 -2.8296 2.0251
H 0.4690 -2.7135 0.9481
H 1.3614 -0.5534 -4.1288
H 1.0689 1.1330 -3.6655
H -2.3011 1.3397 1.2648

Rotational constants (GHz): 0.784, 0.309, 0.282

## CC(=O)[C@]1(C(=O)O[C@]2(O)CCNC[C@H]2F)CCN1, C11H17FN2O4

35
C11H17FN2O4
C -2.3123 0.1750 -0.3334
C 0.5328 0.8168 0.5402
H 1.3328 -1.2374 2.7148
C 2.7481 -0.3104 0.8534
H -3.7771 -1.9253 -1.4041
H -1.1839 -2.2343 -0.9786
H 3.2881 1.3571 -0.3894
N 1.0468 -0.2644 2.7078
N -3.5289 -1.1806 -2.0437
H -3.3663 0.8815 -2.0715
H 1.2962 0.9775 4.4643
H 2.7659 0.1020 3.9651
C -3.4692 0.0885 -1.3293
C 2.1170 1.5664 2.4548
H 3.1427 1.8888 2.2957
O -0.6608 0.8341 -1.9940
H -4.4152 0.2438 -0.8138
O 0.0672 -0.2762 -0.0659
H -2.4450 -0.5591 0.4637
H 1.4499 2.4228 2.4343
H -0.5704 1.6717 -1.5215
O 0.1604 1.9470 0.3211
C -0.9975 -0.1154 -1.0470
C -2.2685 -1.4892 -2.7020
C 3.2567 0.2686 -0.4358
H -2.3279 -2.4714 -3.1669
H -2.2581 1.1624 0.1254
H 4.2390 -0.1334 -0.6613
O 3.2096 -1.3052 1.3634
F 0.0822 -1.7047 -2.4378
C -1.0866 -1.4614 -1.7441
H -2.0892 -0.7535 -3.4864
H 2.5638 -0.0077 -1.2332
C 1.6014 0.4347 1.5389
C 1.8563 0.5908 3.6168

Rotational constants (GHz): 0.825, 0.265, 0.238